Heats of reaction (calculated, gas phase, 298.15 K, from a machine-learned potential, ±0.8 kcal/mol)

| reaction | heat of reaction (kcal/mol) | Gibbs energy of reaction (kcal/mol) | log10 K |
| --- | --- | --- | --- |
| N#Cc1cc2cccc(Cl)c2[nH]1 + ClCl → N#Cc1cc2cc(Cl)cc(Cl)c2[nH]1 + Cl | -28.0 | -27.5 | 20.2 |
| N#Cc1cc2cccc(Cl)c2[nH]1 + O[N+](=O)[O-] → N#Cc1cc2c([N+](=O)[O-])ccc(Cl)c2[nH]1 + O | -28.8 | -27.3 | 20.0 |
| N#Cc1cc2cccc(Cl)c2[nH]1 + C → C#N + Cc1cc2cccc(Cl)c2[nH]1 | 5.6 | 4.9 | -3.6 |
| N#Cc1cc2cccc(Cl)c2[nH]1 + ClCl → N#Cc1cc2c(Cl)ccc(Cl)c2[nH]1 + Cl | -28.9 | -28.4 | 20.8 |
| N#Cc1cc2cccc(Cl)c2[nH]1 + O[N+](=O)[O-] → N#Cc1cc2ccc([N+](=O)[O-])c(Cl)c2[nH]1 + O | -23.2 | -21.8 | 16.0 |
| N#Cc1cc2cccc(Cl)c2[nH]1 + O → NC(=O)c1cc2cccc(Cl)c2[nH]1 | -22.1 | -11.6 | 8.5 |